# Calculated enthalpies of isomers of C5H11NO2 (gas phase, 298.15 K, machine-learned potential, ±1.5 kJ/mol)

isomer: ΔH relative to the lowest isomer listed (kJ/mol)
- CC(C)(CN)C(=O)O: 0.0
- COC(=O)CCCN: 56.8
- CO[C@H](CN)CC=O: 158.6
- NC/C(O)=C/CCO: 134.5